Proton affinities, calculated (isolated molecules, 298.15 K, machine-learned potential, ±0.02 eV)

**CN(C)COC(=O)NCC1CC1**

ion formed	atom	proton affinity (eV)
C[NH+](C)COC(=O)NCC1CC1	N	10.047

**COC(=O)c1ccc(C2CC2)nn1**

ion formed	atom	proton affinity (eV)
COC(=O)c1ccc(C2CC2)n[nH+]1	N	9.803
COC(=O)c1ccc(C2CC2)[nH+]n1	N	9.729
COC(=[OH+])c1ccc(C2CC2)nn1	O	9.084

**NC(=O)c1ccc(C(F)(F)F)nn1**

ion formed	atom	proton affinity (eV)
NC(=O)c1ccc(C(F)(F)F)n[nH+]1	N	8.929
NC(=O)c1ccc(C(F)(F)F)[nH+]n1	N	8.879
NC(=[OH+])c1ccc(C(F)(F)F)nn1	O	8.674

**OCc1cc(C2CC2)no1**

ion formed	atom	proton affinity (eV)
OCc1cc(C2CC2)[nH+]o1	N	9.325
[OH2+]Cc1cc(C2CC2)no1	O	7.953

**Nc1cc(CO)[nH]n1**

ion formed	atom	proton affinity (eV)
Nc1cc(CO)[nH][nH+]1	N	9.811
[NH3+]c1cc(CO)[nH]n1	N	9.277

**CC(=O)OC1CNC1=O**

ion formed	atom	proton affinity (eV)
CC(=O)OC1CNC1=[OH+]	O	9.154
CC(=O)[OH+]C1CNC1=O	O	7.642